Distorted molecules: calculated positions (Å) and forces (kJ/mol/Å, ±0.9); atoms in the order of the SMILES, hydrogens last

COCCC(=O)OC(=O)Cc1ccncc1

Energy above the relaxed shape: 731.1 kJ/mol

atom x y z Fx Fy Fz
C1 0.347 0.053 -3.167 1836.2 -944.8 -220.7
O2 1.435 0.326 -2.050 -302.2 272.7 -375.1
C3 1.583 1.795 -2.237 443.1 -128.2 256.4
C4 2.581 2.062 -1.018 221.2 -35.9 -309.4
C5 1.995 1.549 0.204 373.9 -341.2 260.9
O6 2.712 0.832 0.956 -287.2 225.2 -147.1
O7 0.698 1.847 0.416 246.2 258.9 -238.8
C8 0.015 1.204 1.300 292.4 -750.6 -174.3
O9 -0.835 1.640 1.873 -654.6 489.7 469.2
C10 0.165 -0.323 1.331 378.7 -138.4 -402.9
C11 -1.017 -1.146 1.559 0.3 164.3 215.7
C12 -1.654 -1.820 0.610 -124.6 -341.2 -300.9
C13 -2.750 -2.725 1.054 402.3 87.4 -1260.1
N14 -3.283 -2.562 2.074 -627.1 -22.2 1072.5
C15 -2.826 -1.807 3.097 623.0 120.8 -544.5
C16 -1.542 -1.155 2.883 -422.6 -207.2 -141.7
H17 -0.396 0.435 -3.065 -1502.0 756.1 293.8
H18 0.415 -1.072 -3.142 -88.8 123.6 -28.9
H19 0.818 0.390 -4.148 -51.3 -43.0 120.9
H20 2.166 2.216 -3.101 -88.0 -118.6 5.7
H21 0.736 2.388 -2.045 -149.9 18.0 0.3
H22 2.698 3.111 -0.972 12.8 136.6 31.2
H23 3.818 1.656 -1.246 -403.4 75.4 87.1
H24 0.595 -0.721 0.141 -88.0 134.4 339.4
H25 0.974 -0.620 2.033 -40.7 30.0 -51.5
H26 -1.402 -1.894 -0.538 -5.3 41.9 246.9
H27 -3.323 -3.258 0.131 135.4 56.4 211.3
H28 -3.109 -1.859 4.027 -252.9 -34.8 438.3
H29 -1.225 -0.526 3.631 123.0 114.4 146.5

COC(=O)C/C(O)=C/Cc1ccccc1

Energy above the relaxed shape: 151.6 kJ/mol

atom x y z Fx Fy Fz
C1 2.183 4.957 1.770 229.4 26.4 7.8
O2 1.610 4.105 0.808 -72.8 -95.4 -83.2
C3 1.021 3.000 1.292 42.8 62.7 180.8
O4 1.021 2.753 2.497 0.1 -1.2 -114.0
C5 0.303 2.185 0.289 -29.0 -74.9 -209.1
C6 0.388 0.677 0.491 30.0 112.6 358.2
O7 0.137 0.225 1.780 -14.5 193.1 92.9
C8 0.840 -0.222 -0.319 10.6 180.3 -602.0
C9 0.817 -1.672 -0.204 261.1 -129.2 55.7
C10 -0.362 -2.348 -0.721 -359.2 -130.7 -150.7
C11 -0.351 -3.162 -1.899 358.1 -56.3 -98.1
C12 -1.441 -3.800 -2.471 -147.5 102.4 219.3
C13 -2.685 -3.546 -1.758 92.4 -312.3 -483.6
C14 -2.771 -2.776 -0.699 -162.4 194.5 317.7
C15 -1.661 -2.194 -0.137 278.6 122.3 9.8
H16 3.079 4.426 2.238 -124.0 78.9 -36.4
H17 1.456 5.227 2.510 -16.5 14.0 40.7
H18 2.560 5.852 1.210 -48.2 -85.5 53.6
H19 0.620 2.445 -0.763 -21.8 -23.7 117.0
H20 -0.759 2.445 0.358 8.1 16.4 9.5
H21 0.351 1.000 2.391 -41.5 -124.7 -83.6
H22 0.950 0.305 -1.405 5.7 -172.3 215.7
H23 0.909 -1.908 0.867 17.1 -6.5 -26.8
H24 1.721 -2.114 -0.753 -99.9 59.8 86.4
H25 0.724 -3.376 -2.399 -235.4 65.2 111.2
H26 -1.424 -4.470 -3.333 19.7 42.9 37.4
H27 -3.536 -4.039 -2.229 -14.9 27.9 46.3
H28 -3.739 -2.551 -0.201 65.3 -39.9 -55.5
H29 -1.704 -1.490 0.703 -30.9 -46.7 -16.9

C#C/C=C/CO[C@@H](C=C)CO

Energy above the relaxed shape: 188.1 kJ/mol

atom x y z Fx Fy Fz
C1 -3.635 -1.004 2.711 416.0 168.5 -149.4
C2 -2.544 -0.576 2.316 -241.4 -48.7 127.9
C3 -1.291 0.011 2.036 114.4 58.4 -86.6
C4 -0.230 -0.683 1.601 100.1 -81.3 8.6
C5 1.165 -0.036 1.256 -83.8 -1454.5 -35.1
O6 1.525 -0.552 -0.027 2.2 115.1 -39.8
C7 0.701 0.003 -1.050 92.1 -67.1 -177.1
C8 0.791 1.485 -1.180 180.7 -56.2 7.8
C9 -0.236 2.303 -1.079 253.3 142.2 -73.1
C10 1.220 -0.708 -2.389 52.6 74.3 76.9
O11 1.111 -2.115 -2.218 64.1 10.7 42.6
H12 -4.509 -1.469 2.919 -200.4 -96.1 52.8
H13 -1.089 1.090 2.022 -84.6 -19.9 42.6
H14 -0.306 -1.794 1.500 22.2 99.5 2.0
H15 1.077 0.845 1.311 -39.1 1189.0 72.6
H16 1.886 -0.586 1.880 -9.9 105.0 25.9
H17 -0.328 -0.273 -0.865 -38.2 -28.2 -10.4
H18 1.828 1.844 -1.372 -88.1 -1.6 21.1
H19 -0.078 3.349 -1.242 -5.5 42.9 4.3
H20 -1.183 1.986 -0.972 -301.9 -113.5 57.2
H21 0.548 -0.419 -3.231 58.4 -25.5 59.4
H22 2.330 -0.360 -2.635 -212.4 -63.5 57.0
H23 1.591 -2.362 -1.395 -50.7 50.5 -87.1

O=C(OCCc1ccccc1)OCC1CC1

Energy above the relaxed shape: 96.5 kJ/mol

atom x y z Fx Fy Fz
O1 1.084 1.353 -0.359 -0.4 -1.9 2.2
C2 0.633 1.673 0.713 5.8 6.7 -7.2
O3 0.388 0.850 1.731 -1.3 -32.2 18.3
C4 0.678 -0.533 1.473 17.5 -129.3 327.4
C5 -0.442 -1.200 0.691 1.2 -14.1 37.3
C6 -0.131 -2.658 0.497 3.0 -2.4 -4.5
C7 -0.596 -3.615 1.398 0.4 1.1 -2.1
C8 -0.262 -4.956 1.246 -1.3 -0.7 1.1
C9 0.546 -5.358 0.189 0.6 2.5 -0.8
C10 1.017 -4.411 -0.715 -0.1 -2.2 -0.3
C11 0.682 -3.071 -0.561 -4.0 2.0 5.4
O12 0.308 2.903 1.100 0.4 -6.0 1.8
C13 0.439 3.930 0.097 0.1 0.9 -4.0
C14 -0.845 4.131 -0.641 -1.9 0.5 4.6
C15 -0.777 4.717 -2.022 1.3 3.5 -3.4
C16 -1.154 3.276 -1.836 -1.4 -5.0 -1.1
H17 0.811 -1.114 2.754 -37.5 177.3 -397.7
H18 1.621 -0.612 0.937 7.9 -9.0 25.4
H19 -1.377 -1.079 1.239 0.5 0.6 -1.9
H20 -0.542 -0.701 -0.272 5.7 5.3 -1.1
H21 -1.230 -3.307 2.220 0.3 0.6 0.7
H22 -0.635 -5.687 1.950 0.0 0.5 -0.4
H23 0.804 -6.400 0.068 0.1 -0.1 -0.3
H24 1.643 -4.716 -1.541 0.7 -0.2 -0.7
H25 1.048 -2.336 -1.266 0.3 0.4 -0.7
H26 0.716 4.819 0.657 0.6 0.6 0.5
H27 1.241 3.662 -0.589 -0.3 0.1 1.2
H28 -1.681 4.433 -0.025 1.0 -0.3 -0.7
H29 -1.547 5.417 -2.309 0.8 -0.9 0.2
H30 0.202 4.928 -2.426 -1.3 -0.3 0.4
H31 -0.426 2.527 -2.104 -0.4 1.0 0.4
H32 -2.185 2.999 -1.998 1.6 1.3 0.2